Electron affinities of radicals (computed, gas phase, 298.15 K, ±0.5 kcal/mol)

radical	anion	electron affinity (kcal/mol)
[O]Cc1cnc(C=O)cn1	O=Cc1cnc(C[O-])cn1	62.2